Computed geometry and vibrations (gas phase, Å, at the energy minimum)

C=C(CO/C=C\CCO)[N+](=O)[O-], C7H11NO4:

23
C=C(CO/C=C\CCO)[N+](=O)[O-] C7H11NO4
O -0.443 2.220 0.353
H -0.095 -2.571 -0.767
H 1.616 -1.285 -0.120
C -1.124 -1.722 0.909
H 0.246 3.774 -0.831
H 1.331 3.170 0.426
O -0.142 -0.506 -0.918
H -0.500 0.194 1.480
C 1.178 -0.399 -0.564
C -0.951 -0.740 1.785
C -0.751 -1.726 -0.548
H 2.899 0.723 -0.460
O -1.917 -3.826 0.491
H -1.640 -1.835 -1.163
C 1.864 0.723 -0.769
H -0.916 1.679 -0.286
C 1.274 1.964 -1.368
C 0.614 2.870 -0.337
H 2.048 2.534 -1.883
H -1.276 -0.875 2.804
N -1.757 -2.970 1.357
O -2.086 -3.090 2.524
H 0.527 1.691 -2.118

Frequencies (harmonic, cm-1): 42, 54, 63, 74, 107, 140, 190, 244, 252, 286, 316, 365, 384, 428, 447, 534, 575, 652, 654, 720, 736, 846, 860, 881, 902, 925, 937, 987, 1007, 1018, 1064, 1105, 1109, 1154, 1201, 1220, 1263, 1284, 1320, 1357, 1378, 1383, 1403, 1430, 1435, 1447, 1489, 1497, 1524, 1588, 1715, 1721, 3020, 3036, 3054, 3085, 3098, 3126, 3163, 3170, 3204, 3272, 3814
Zero-point energy: 483 kJ/mol
Entropy at 298.15 K (vibrations below 60 cm^-1 counted as 60): 470.3 J/(mol K)
Rotational constants (GHz): 2.150, 0.437, 0.393

FCc1cccc(-c2ccco2)c1, C11H9FO:

22
FCc1cccc(-c2ccco2)c1 C11H9FO
H 0.414 0.615 -1.552
H -2.666 -2.330 -1.232
H 3.380 2.949 1.699
O 1.131 0.693 2.424
C 1.882 1.695 0.578
C 2.106 1.566 2.787
C -1.354 -0.821 -3.029
F -0.502 0.076 -3.646
C -1.138 -0.846 -1.543
H -2.375 -0.520 -3.264
C -1.921 -1.699 -0.763
C 1.000 0.778 1.069
H -2.350 -2.398 1.216
H 2.328 1.611 3.837
H -0.651 -0.960 2.291
C -0.003 -0.076 0.448
C 2.602 2.207 1.701
C -1.743 -1.738 0.612
H 2.003 1.974 -0.453
H -1.167 -1.803 -3.463
C -0.789 -0.931 1.221
C -0.186 -0.041 -0.939

Frequencies (harmonic, cm-1): 6, 31, 101, 108, 195, 213, 269, 345, 415, 433, 449, 534, 598, 605, 681, 683, 705, 746, 795, 821, 859, 880, 900, 904, 924, 944, 996, 1014, 1034, 1050, 1073, 1080, 1114, 1120, 1187, 1189, 1226, 1256, 1277, 1296, 1323, 1352, 1404, 1424, 1489, 1507, 1512, 1545, 1616, 1648, 1664, 3051, 3099, 3170, 3196, 3210, 3216, 3259, 3270, 3293
Zero-point energy: 450 kJ/mol
Entropy at 298.15 K (vibrations below 60 cm^-1 counted as 60): 430.7 J/(mol K)
Rotational constants (GHz): 1.586, 0.479, 0.369

COC(=O)[C@H](NC(=O)c1ccccc1)C(C)C, C13H17NO3:

34
COC(=O)[C@H](NC(=O)c1ccccc1)C(C)C C13H17NO3
C -0.202 1.647 -4.560
C 1.320 0.122 1.998
H 1.875 0.761 4.484
O 1.131 1.313 2.039
C -1.700 2.582 -2.922
C 0.714 -0.810 0.971
H -1.479 -3.488 1.110
H -2.045 -1.771 2.861
C -1.177 2.577 -4.210
C 0.249 0.727 -3.624
H 3.296 1.028 3.459
C -0.262 -1.794 1.646
H -1.950 -0.445 1.706
N 0.089 0.005 -0.046
H 0.995 -0.013 -3.876
C 0.275 -0.276 -1.367
H -0.973 -0.408 3.176
H -1.675 1.665 -0.990
H 0.203 1.638 -5.562
C -0.260 0.739 -2.327
C -1.242 1.668 -1.981
O 2.070 -0.544 2.879
H -1.453 -2.213 -0.108
C -0.844 -2.753 0.617
C -1.367 -1.058 2.394
C 2.653 0.273 3.903
H -2.468 3.293 -2.652
H -0.082 0.963 0.217
H 3.227 -0.406 4.522
H -0.061 -3.274 0.069
H -1.532 3.290 -4.940
O 0.828 -1.293 -1.750
H 0.333 -2.363 2.363
H 1.514 -1.385 0.501

Frequencies (harmonic, cm-1): 31, 36, 54, 64, 83, 84, 115, 153, 159, 186, 205, 228, 240, 259, 285, 322, 328, 367, 403, 410, 417, 450, 520, 571, 623, 626, 655, 699, 703, 719, 773, 812, 840, 864, 878, 933, 948, 960, 976, 986, 996, 1012, 1018, 1041, 1048, 1070, 1101, 1142, 1148, 1174, 1185, 1193, 1201, 1217, 1225, 1243, 1295, 1321, 1330, 1350, 1352, 1377, 1389, 1410, 1428, 1480, 1482, 1487, 1497, 1502, 1508, 1510, 1516, 1522, 1548, 1630, 1652, 1732, 1786, 3031, 3040, 3054, 3068, 3076, 3104, 3112, 3117, 3129, 3152, 3181, 3185, 3188, 3198, 3207, 3214, 3603
Zero-point energy: 746 kJ/mol
Entropy at 298.15 K (vibrations below 60 cm^-1 counted as 60): 558.8 J/(mol K)
Rotational constants (GHz): 0.857, 0.241, 0.223

CP(C)CN(C=O)C[SiH3], C5H14NOPSi:

23
CP(C)CN(C=O)C[SiH3] C5H14NOPSi
Si 1.161 2.606 -1.785
H 2.360 3.463 -1.698
H 1.638 1.299 0.293
C -0.815 -1.511 2.017
H -2.382 0.678 0.037
C 0.627 -3.026 0.141
N -0.366 0.961 -0.157
O -1.836 2.602 0.419
H -0.355 -3.276 -0.265
H 0.483 -0.520 -1.359
C 0.785 1.857 -0.096
H -0.573 -2.152 2.864
H 0.550 2.652 0.612
P 0.651 -1.365 0.924
C -0.152 -0.435 -0.473
H 0.900 -3.773 0.884
H 1.365 -3.067 -0.659
H -1.676 -1.928 1.491
C -1.599 1.447 0.118
H 1.421 1.515 -2.749
H 0.006 3.390 -2.251
H -1.117 -0.888 -0.714
H -1.076 -0.528 2.408

Frequencies (harmonic, cm-1): 39, 42, 58, 96, 123, 142, 185, 201, 208, 241, 281, 292, 327, 391, 396, 497, 591, 665, 684, 724, 738, 762, 806, 837, 854, 897, 913, 936, 946, 959, 968, 971, 1017, 1173, 1193, 1288, 1294, 1316, 1319, 1335, 1419, 1442, 1462, 1466, 1470, 1473, 1478, 1483, 1736, 2240, 2255, 2278, 2983, 3017, 3023, 3026, 3049, 3075, 3112, 3113, 3113, 3128, 3129
Zero-point energy: 483 kJ/mol
Entropy at 298.15 K (vibrations below 60 cm^-1 counted as 60): 475.0 J/(mol K)
Rotational constants (GHz): 1.706, 0.653, 0.521

C=C([C@H](C)N1CCC[C@H]2[C@@H](CC[C@@H]2C)[C@@H]1B(O)O)N1CCOC1, C17H31BN2O3:

54
C=C([C@H](C)N1CCC[C@H]2[C@@H](CC[C@@H]2C)[C@@H]1B(O)O)N1CCOC1 C17H31BN2O3
N 0.785 0.138 0.366
H 0.009 -1.719 -1.338
O 1.323 3.495 1.769
H -3.897 0.617 -1.639
C 0.629 0.125 2.846
C -0.821 -2.282 1.309
C -0.732 -4.500 1.027
C -3.485 1.037 -2.559
H -2.968 3.784 -1.655
H -1.177 -4.875 1.953
O -1.422 -3.334 0.599
H 1.177 -1.440 -2.619
H 0.670 1.201 3.004
N 0.590 -2.608 1.254
H 2.046 4.091 1.971
C 0.417 1.568 0.381
H 3.055 -3.355 2.000
H 1.057 -0.361 3.722
H -2.942 2.561 -0.388
H 2.074 0.527 -1.286
H 2.247 -1.040 -0.538
H 3.476 3.052 0.485
C 1.643 -1.802 1.616
C 2.857 -2.297 1.934
C 0.716 -4.050 1.268
C 0.572 -0.940 -1.857
H 2.434 0.134 1.707
H -1.123 -0.563 -3.113
H -0.578 4.067 -1.558
H -0.418 -0.162 2.768
H -1.812 2.228 -3.187
H -1.577 0.392 -0.790
H -4.243 1.682 -3.003
C -1.112 0.970 -1.598
H 0.153 0.630 -3.275
O 2.803 2.435 0.193
H -3.302 0.214 -3.250
C -0.155 2.007 -0.974
H -1.198 -2.273 2.344
B 1.588 2.556 0.809
C 1.426 -0.299 1.608
C -0.393 0.021 -2.546
H 1.093 -4.423 2.226
H -1.025 -1.338 0.815
C 1.510 -0.297 -0.838
C -2.398 2.945 -1.256
H -0.829 -5.254 0.251
H 0.670 2.163 -1.674
C -0.968 3.324 -0.861
H 1.403 -4.373 0.483
H -0.401 1.677 1.100
H -0.911 3.758 0.138
C -2.213 1.808 -2.256
H 3.676 -1.617 2.112

Frequencies (harmonic, cm-1): 26, 37, 39, 59, 69, 75, 87, 99, 113, 134, 145, 166, 172, 181, 221, 225, 233, 249, 269, 283, 299, 309, 326, 332, 360, 368, 421, 429, 447, 456, 477, 490, 516, 527, 562, 571, 597, 621, 654, 677, 702, 706, 711, 779, 786, 803, 823, 842, 848, 871, 878, 886, 911, 922, 936, 953, 960, 971, 979, 987, 996, 1000, 1031, 1035, 1054, 1063, 1077, 1091, 1105, 1111, 1117, 1124, 1133, 1145, 1149, 1158, 1168, 1179, 1189, 1204, 1218, 1229, 1238, 1249, 1251, 1262, 1267, 1289, 1290, 1302, 1316, 1327, 1336, 1340, 1346, 1349, 1353, 1356, 1365, 1378, 1380, 1384, 1390, 1399, 1403, 1404, 1406, 1414, 1415, 1422, 1435, 1478, 1486, 1493, 1496, 1502, 1507, 1508, 1510, 1515, 1518, 1521, 1535, 1553, 1660, 2926, 2928, 2986, 2996, 2996, 3005, 3012, 3021, 3022, 3023, 3023, 3026, 3035, 3048, 3049, 3053, 3055, 3077, 3083, 3091, 3095, 3099, 3106, 3128, 3131, 3133, 3147, 3172, 3261, 3850, 3855
Zero-point energy: 1262 kJ/mol
Entropy at 298.15 K (vibrations below 60 cm^-1 counted as 60): 666.8 J/(mol K)
Rotational constants (GHz): 0.339, 0.214, 0.157

C=C([C@H](C)N1CCC[C@@H]2[C@H](CC[C@H]2C)[C@H]1B(O)O)N1CCOC1, C17H31BN2O3:

54
C=C([C@H](C)N1CCC[C@@H]2[C@H](CC[C@H]2C)[C@H]1B(O)O)N1CCOC1 C17H31BN2O3
H 1.499 2.137 2.579
H 2.807 -1.733 0.154
H 0.706 -0.227 -2.676
H 2.973 3.510 -1.219
C 1.671 -1.207 2.721
C 1.218 -0.884 1.294
C -1.840 0.189 -2.185
C -0.479 2.284 -2.638
H 1.611 -2.280 -1.872
H 1.932 0.171 4.416
H 0.373 0.255 3.598
C 1.720 -1.854 0.232
O 0.950 3.940 0.271
H -2.408 -2.304 0.865
H 1.546 -2.883 0.555
H 0.121 -0.889 1.290
C 1.448 0.120 3.440
H -3.879 -1.507 1.485
H 2.652 0.502 0.504
H 0.045 -2.003 -1.115
H 0.200 1.846 -3.368
H -2.940 -2.446 -2.223
H -1.562 0.683 -4.217
C -2.659 -0.298 0.121
H -4.182 -1.163 -2.274
N -2.388 -0.673 -1.253
B 1.454 2.757 -0.196
C -2.056 0.043 -3.506
C 0.947 -2.383 3.352
H -1.336 2.700 -3.166
C 1.059 -0.216 -1.644
O -3.990 -2.094 -0.466
H 2.068 0.210 -1.665
H 1.113 -3.305 2.796
H -1.518 1.797 -0.851
H 0.035 3.109 -2.150
C 1.975 1.163 2.452
C 1.707 0.558 1.050
H -0.108 1.669 0.893
H 3.046 1.306 2.604
H 1.279 -2.548 4.378
H -3.406 0.503 0.200
C -0.928 1.256 -1.600
H 2.749 -1.413 2.702
H -2.703 -0.725 -3.900
H 1.438 4.726 0.017
N 0.146 0.608 -0.855
C -3.398 -1.625 -1.661
O 2.570 2.673 -0.984
H -0.129 -2.193 3.375
C 1.082 -1.660 -1.142
H -1.742 -0.000 0.624
C -3.219 -1.608 0.628
C 0.728 1.408 0.229

Frequencies (harmonic, cm-1): 26, 30, 46, 61, 66, 74, 97, 104, 127, 138, 146, 156, 176, 179, 223, 224, 226, 246, 273, 279, 291, 294, 322, 349, 353, 377, 410, 426, 447, 458, 475, 498, 508, 522, 539, 568, 584, 609, 642, 672, 679, 717, 723, 776, 800, 801, 821, 835, 848, 869, 880, 898, 920, 934, 938, 954, 959, 968, 977, 984, 995, 999, 1030, 1036, 1053, 1064, 1076, 1086, 1093, 1115, 1122, 1127, 1129, 1141, 1147, 1150, 1161, 1168, 1187, 1201, 1207, 1223, 1227, 1247, 1254, 1260, 1264, 1275, 1283, 1296, 1316, 1326, 1332, 1342, 1344, 1346, 1351, 1362, 1379, 1381, 1382, 1388, 1391, 1399, 1401, 1409, 1411, 1414, 1423, 1425, 1427, 1464, 1480, 1492, 1493, 1497, 1501, 1501, 1508, 1509, 1510, 1513, 1523, 1559, 1667, 2966, 2975, 2978, 2988, 2998, 3003, 3008, 3014, 3019, 3019, 3020, 3022, 3024, 3035, 3045, 3048, 3051, 3071, 3079, 3080, 3092, 3096, 3106, 3124, 3124, 3128, 3130, 3181, 3272, 3851, 3859
Zero-point energy: 1260 kJ/mol
Entropy at 298.15 K (vibrations below 60 cm^-1 counted as 60): 666.0 J/(mol K)
Rotational constants (GHz): 0.309, 0.233, 0.166